Bonds broken and formed, computed (gas phase, 298.15 K, bond dissociation enthalpies in kJ/mol, machine-learned potential, ±1.8 kJ/mol)

COC(C)Cl + hydrogen sulfide, S -> CC(S)Cl + methanol, CO: ΔH 16.2 kJ/mol
  broken: C-O in COC(C)Cl 369.2, S-H in hydrogen sulfide, S 380.5
  formed: C-S in CC(S)Cl 295.4, O-H in methanol, CO 438.1